Tautomers (calculated, isolated molecules, 298.15 K, ±1.9 kJ/mol)

| tautomer A | tautomer B | ΔH (A to B) (kJ/mol) | ΔG (A to B) (kJ/mol) |
| --- | --- | --- | --- |
| C=Cc1ccnc(C(=C)O)c1 | C=Cc1ccnc(C(C)=O)c1 | -34 | -38 |
| O=C(OC=CO)OCCl | O=CCOC(=O)OCCl | -27 | -27 |